Computed bond dissociation enthalpy by substituent (isolated molecules, 298.15 K, ±0.5 kcal/mol)

substituent: molecule, product, bond dissociation enthalpy (kcal/mol)
- hydroxymethyl: NC(=O)CCCCCO, NC(=O)C[CH]CCCO + [H], 97.2
- acetyl: CC(=O)CCCCC(N)=O, CC(=O)CC[CH]CC(N)=O + [H], 97.5
- bromo: NC(=O)CCCCBr, NC(=O)C[CH]CCBr + [H], 99.2
- chloro: NC(=O)CCCCCl, NC(=O)C[CH]CCCl + [H], 99.3
- trifluoromethyl: NC(=O)CCCCC(F)(F)F, NC(=O)C[CH]CCC(F)(F)F + [H], 99.9